Molecules relaxed and distorted, calculated positions (nm). Atoms in the order of the SMILES, hydrogens last

CN(/C=C/CF)Cc1ccc(N)cc1:

Relaxed:
| atom | x (nm) | y (nm) | z (nm) |
| --- | --- | --- | --- |
| C1 | -0.2169 | 0.0891 | 0.0300 |
| N2 | -0.1845 | -0.0429 | -0.0187 |
| C3 | -0.1682 | -0.0593 | -0.1538 |
| C4 | -0.1920 | 0.0310 | -0.2506 |
| C5 | -0.1780 | -0.0066 | -0.3931 |
| F6 | -0.0641 | 0.0527 | -0.4501 |
| C7 | -0.1052 | -0.1260 | 0.0704 |
| C8 | 0.0283 | -0.0664 | 0.1087 |
| C9 | 0.1168 | -0.0190 | 0.0118 |
| C10 | 0.2393 | 0.0355 | 0.0473 |
| C11 | 0.2771 | 0.0437 | 0.1816 |
| N12 | 0.3980 | 0.1037 | 0.2177 |
| C13 | 0.1888 | -0.0029 | 0.2789 |
| C14 | 0.0661 | -0.0567 | 0.2422 |
| H15 | -0.2361 | 0.0836 | 0.1369 |
| H16 | -0.3069 | 0.1251 | -0.0198 |
| H17 | -0.1361 | 0.1609 | 0.0126 |
| H18 | -0.1361 | -0.1591 | -0.1819 |
| H19 | -0.2207 | 0.1326 | -0.2278 |
| H20 | -0.1667 | -0.1143 | -0.4045 |
| H21 | -0.2622 | 0.0271 | -0.4535 |
| H22 | -0.0913 | -0.2223 | 0.0210 |
| H23 | -0.1629 | -0.1443 | 0.1613 |
| H24 | 0.0896 | -0.0234 | -0.0929 |
| H25 | 0.3062 | 0.0723 | -0.0293 |
| H26 | 0.4688 | 0.1002 | 0.1463 |
| H27 | 0.4343 | 0.0733 | 0.3065 |
| H28 | 0.2159 | 0.0040 | 0.3836 |
| H29 | -0.0013 | -0.0917 | 0.3195 |

766.4 kJ/mol higher:
| atom | x (nm) | y (nm) | z (nm) |
| --- | --- | --- | --- |
| C1 | -0.2120 | 0.0897 | 0.0206 |
| N2 | -0.1830 | -0.0412 | -0.0279 |
| C3 | -0.1662 | -0.0601 | -0.1452 |
| C4 | -0.1816 | 0.0159 | -0.2543 |
| C5 | -0.1977 | -0.0018 | -0.3902 |
| F6 | -0.0683 | 0.0578 | -0.4626 |
| C7 | -0.1025 | -0.1109 | 0.0657 |
| C8 | 0.0285 | -0.0876 | 0.1037 |
| C9 | 0.1158 | -0.0294 | 0.0023 |
| C10 | 0.2297 | 0.0263 | 0.0553 |
| C11 | 0.2757 | 0.0412 | 0.1883 |
| N12 | 0.3863 | 0.1071 | 0.2189 |
| C13 | 0.1953 | -0.0060 | 0.2838 |
| C14 | 0.0612 | -0.0475 | 0.2347 |
| H15 | -0.2365 | 0.0588 | 0.1393 |
| H16 | -0.3078 | 0.1336 | -0.0116 |
| H17 | -0.1427 | 0.1622 | 0.0004 |
| H18 | -0.1402 | -0.1570 | -0.1885 |
| H19 | -0.2202 | 0.1120 | -0.2262 |
| H20 | -0.1538 | -0.1144 | -0.4085 |
| H21 | -0.2614 | 0.0345 | -0.4673 |
| H22 | -0.1091 | -0.2264 | 0.0071 |
| H23 | -0.1745 | -0.1459 | 0.1639 |
| H24 | 0.0638 | -0.0313 | -0.1126 |
| H25 | 0.2892 | 0.0692 | -0.0269 |
| H26 | 0.4731 | 0.1002 | 0.1412 |
| H27 | 0.4291 | 0.0721 | 0.2916 |
| H28 | 0.2199 | 0.0083 | 0.3785 |
| H29 | -0.0045 | -0.1022 | 0.3264 |

COC[C@H](C=O)CBr:

370.0 kJ/mol higher:
| atom | x (nm) | y (nm) | z (nm) |
| --- | --- | --- | --- |
| C1 | -0.0503 | 0.2334 | -0.1092 |
| O2 | -0.0187 | 0.1310 | 0.0026 |
| C3 | -0.0336 | -0.0191 | -0.0692 |
| C4 | 0.0005 | -0.1087 | 0.0317 |
| C5 | -0.0995 | -0.1016 | 0.1395 |
| O6 | -0.0895 | -0.1149 | 0.2488 |
| C7 | 0.1305 | -0.1085 | 0.0922 |
| Br8 | 0.2872 | -0.1459 | -0.0518 |
| H9 | -0.1381 | 0.2227 | -0.1507 |
| H10 | 0.0332 | 0.2270 | -0.1754 |
| H11 | -0.0443 | 0.3027 | -0.0454 |
| H12 | -0.1308 | -0.0201 | -0.1123 |
| H13 | 0.0555 | -0.0013 | -0.1548 |
| H14 | -0.0204 | -0.2053 | -0.0254 |
| H15 | -0.2155 | -0.0880 | 0.1010 |
| H16 | 0.1598 | -0.1781 | 0.1602 |
| H17 | 0.1530 | -0.0120 | 0.1389 |

Relaxed:
| atom | x (nm) | y (nm) | z (nm) |
| --- | --- | --- | --- |
| C1 | -0.0426 | 0.2268 | -0.0969 |
| O2 | -0.0205 | 0.1183 | -0.0093 |
| C3 | -0.0277 | -0.0052 | -0.0764 |
| C4 | 0.0007 | -0.1139 | 0.0255 |
| C5 | -0.1053 | -0.1086 | 0.1336 |
| O6 | -0.0831 | -0.1196 | 0.2515 |
| C7 | 0.1386 | -0.1053 | 0.0873 |
| Br8 | 0.2772 | -0.1397 | -0.0448 |
| H9 | -0.1419 | 0.2209 | -0.1423 |
| H10 | 0.0326 | 0.2288 | -0.1763 |
| H11 | -0.0354 | 0.3177 | -0.0380 |
| H12 | -0.1277 | -0.0194 | -0.1194 |
| H13 | 0.0452 | -0.0095 | -0.1580 |
| H14 | -0.0114 | -0.2104 | -0.0250 |
| H15 | -0.2086 | -0.0953 | 0.0964 |
| H16 | 0.1519 | -0.1793 | 0.1652 |
| H17 | 0.1579 | -0.0063 | 0.1269 |

CC(=O)NC[C@](O)(C#N)CCO:

Relaxed:
| atom | x (nm) | y (nm) | z (nm) |
| --- | --- | --- | --- |
| C1 | 0.1925 | 0.3126 | -0.0877 |
| C2 | 0.1689 | 0.1819 | -0.0173 |
| O3 | 0.2614 | 0.1058 | 0.0097 |
| N4 | 0.0407 | 0.1523 | 0.0136 |
| C5 | 0.0014 | 0.0308 | 0.0822 |
| C6 | 0.0167 | -0.0983 | -0.0008 |
| O7 | 0.1501 | -0.1422 | -0.0036 |
| C8 | -0.0312 | -0.0708 | -0.1389 |
| N9 | -0.0706 | -0.0464 | -0.2448 |
| C10 | -0.0642 | -0.2132 | 0.0605 |
| C11 | -0.2128 | -0.2148 | 0.0325 |
| O12 | -0.2731 | -0.0999 | 0.0917 |
| H13 | 0.1041 | 0.3756 | -0.0913 |
| H14 | 0.2729 | 0.3651 | -0.0369 |
| H15 | 0.2253 | 0.2911 | -0.1892 |
| H16 | -0.0315 | 0.2131 | -0.0203 |
| H17 | -0.1025 | 0.0418 | 0.1117 |
| H18 | 0.0630 | 0.0176 | 0.1712 |
| H19 | 0.2076 | -0.0634 | 0.0000 |
| H20 | -0.0463 | -0.2121 | 0.1682 |
| H21 | -0.0209 | -0.3052 | 0.0213 |
| H22 | -0.2308 | -0.2158 | -0.0752 |
| H23 | -0.2551 | -0.3060 | 0.0752 |
| H24 | -0.3660 | -0.0993 | 0.0684 |

129.8 kJ/mol higher:
| atom | x (nm) | y (nm) | z (nm) |
| --- | --- | --- | --- |
| C1 | 0.1949 | 0.3082 | -0.0834 |
| C2 | 0.1742 | 0.1789 | -0.0239 |
| O3 | 0.2580 | 0.0990 | 0.0061 |
| N4 | 0.0439 | 0.1483 | 0.0148 |
| C5 | -0.0007 | 0.0360 | 0.0780 |
| C6 | 0.0137 | -0.0952 | 0.0022 |
| O7 | 0.1439 | -0.1427 | -0.0075 |
| C8 | -0.0271 | -0.0695 | -0.1427 |
| N9 | -0.0702 | -0.0454 | -0.2445 |
| C10 | -0.0611 | -0.2166 | 0.0587 |
| C11 | -0.2091 | -0.2118 | 0.0413 |
| O12 | -0.2700 | -0.0898 | 0.0863 |
| H13 | 0.1025 | 0.3721 | -0.0926 |
| H14 | 0.2653 | 0.3618 | -0.0397 |
| H15 | 0.2200 | 0.2844 | -0.1900 |
| H16 | -0.0233 | 0.2096 | -0.0213 |
| H17 | -0.1091 | 0.0470 | 0.1021 |
| H18 | 0.0610 | 0.0194 | 0.1682 |
| H19 | 0.2100 | -0.0667 | 0.0073 |
| H20 | -0.0441 | -0.2103 | 0.1762 |
| H21 | -0.0218 | -0.3127 | 0.0231 |
| H22 | -0.2305 | -0.2107 | -0.0738 |
| H23 | -0.2575 | -0.3021 | 0.0803 |
| H24 | -0.3644 | -0.0975 | 0.0638 |

C[Si](C)(C)CC(=O)[C@H](O)[C@H]1CO1:

46.5 kJ/mol higher:
| atom | x (nm) | y (nm) | z (nm) |
| --- | --- | --- | --- |
| C1 | 0.2949 | -0.0482 | 0.1149 |
| Si2 | 0.1303 | -0.1080 | 0.0542 |
| C3 | 0.1386 | -0.2701 | -0.0280 |
| C4 | 0.0026 | -0.1087 | 0.1912 |
| C5 | 0.0788 | 0.0198 | -0.0841 |
| C6 | -0.0576 | -0.0068 | -0.1308 |
| O7 | -0.0893 | -0.0925 | -0.2144 |
| C8 | -0.1776 | 0.0701 | -0.0708 |
| O9 | -0.3032 | 0.0173 | -0.1198 |
| C10 | -0.1665 | 0.2146 | -0.0983 |
| C11 | -0.2229 | 0.3139 | -0.0112 |
| O12 | -0.0818 | 0.2936 | -0.0186 |
| H13 | 0.3681 | -0.0465 | 0.0413 |
| H14 | 0.3324 | -0.1170 | 0.1951 |
| H15 | 0.2888 | 0.0529 | 0.1593 |
| H16 | 0.2151 | -0.2726 | -0.1026 |
| H17 | 0.1703 | -0.3503 | 0.0451 |
| H18 | 0.0453 | -0.2989 | -0.0696 |
| H19 | 0.0353 | -0.1738 | 0.2731 |
| H20 | -0.0097 | -0.0088 | 0.2317 |
| H21 | -0.0925 | -0.1439 | 0.1595 |
| H22 | 0.0823 | 0.1221 | -0.0321 |
| H23 | 0.1458 | 0.0119 | -0.1613 |
| H24 | -0.1724 | 0.0583 | 0.0400 |
| H25 | -0.2745 | -0.0478 | -0.1865 |
| H26 | -0.1620 | 0.2388 | -0.2047 |
| H27 | -0.2680 | 0.2768 | 0.0817 |
| H28 | -0.2578 | 0.4094 | -0.0458 |

Relaxed:
| atom | x (nm) | y (nm) | z (nm) |
| --- | --- | --- | --- |
| C1 | 0.2944 | -0.0489 | 0.1174 |
| Si2 | 0.1288 | -0.1050 | 0.0529 |
| C3 | 0.1407 | -0.2731 | -0.0260 |
| C4 | 0.0032 | -0.1068 | 0.1910 |
| C5 | 0.0760 | 0.0204 | -0.0798 |
| C6 | -0.0601 | -0.0083 | -0.1308 |
| O7 | -0.0839 | -0.0915 | -0.2166 |
| C8 | -0.1778 | 0.0679 | -0.0703 |
| O9 | -0.2982 | 0.0173 | -0.1206 |
| C10 | -0.1677 | 0.2153 | -0.1019 |
| C11 | -0.2221 | 0.3136 | -0.0090 |
| O12 | -0.0806 | 0.2912 | -0.0177 |
| H13 | 0.3690 | -0.0466 | 0.0378 |
| H14 | 0.3307 | -0.1165 | 0.1950 |
| H15 | 0.2882 | 0.0512 | 0.1604 |
| H16 | 0.2158 | -0.2743 | -0.1050 |
| H17 | 0.1682 | -0.3487 | 0.0478 |
| H18 | 0.0455 | -0.3021 | -0.0706 |
| H19 | 0.0357 | -0.1739 | 0.2706 |
| H20 | -0.0097 | -0.0075 | 0.2344 |
| H21 | -0.0942 | -0.1417 | 0.1565 |
| H22 | 0.0813 | 0.1204 | -0.0366 |
| H23 | 0.1476 | 0.0110 | -0.1616 |
| H24 | -0.1735 | 0.0571 | 0.0387 |
| H25 | -0.2719 | -0.0496 | -0.1857 |
| H26 | -0.1626 | 0.2403 | -0.2073 |
| H27 | -0.2680 | 0.2789 | 0.0827 |
| H28 | -0.2550 | 0.4096 | -0.0461 |

C=C[C@H](OC/C=C\CO)C1CCC1:

Relaxed:
| atom | x (nm) | y (nm) | z (nm) |
| --- | --- | --- | --- |
| C1 | -0.1511 | 0.0957 | 0.1837 |
| C2 | -0.0188 | 0.0857 | 0.1701 |
| C3 | 0.0497 | 0.0483 | 0.0422 |
| O4 | 0.1418 | -0.0583 | 0.0627 |
| C5 | 0.0788 | -0.1836 | 0.0858 |
| C6 | 0.0221 | -0.2400 | -0.0410 |
| C7 | -0.1065 | -0.2643 | -0.0685 |
| C8 | -0.2233 | -0.2440 | 0.0229 |
| O9 | -0.2930 | -0.3660 | 0.0461 |
| C10 | 0.1293 | 0.1636 | -0.0141 |
| C11 | 0.0511 | 0.2864 | -0.0658 |
| C12 | 0.1509 | 0.2944 | -0.1835 |
| C13 | 0.1895 | 0.1475 | -0.1553 |
| H14 | -0.1962 | 0.1266 | 0.2768 |
| H15 | -0.2174 | 0.0741 | 0.1010 |
| H16 | 0.0468 | 0.1072 | 0.2538 |
| H17 | -0.0257 | 0.0184 | -0.0318 |
| H18 | 0.1577 | -0.2488 | 0.1228 |
| H19 | 0.0031 | -0.1743 | 0.1639 |
| H20 | 0.0957 | -0.2594 | -0.1183 |
| H21 | -0.1317 | -0.3053 | -0.1657 |
| H22 | -0.2962 | -0.1784 | -0.0245 |
| H23 | -0.1935 | -0.1976 | 0.1170 |
| H24 | -0.2301 | -0.4290 | 0.0817 |
| H25 | 0.2060 | 0.1932 | 0.0577 |
| H26 | -0.0483 | 0.2570 | -0.0999 |
| H27 | 0.0417 | 0.3724 | 0.0000 |
| H28 | 0.1111 | 0.3186 | -0.2818 |
| H29 | 0.2332 | 0.3621 | -0.1610 |
| H30 | 0.2941 | 0.1194 | -0.1628 |
| H31 | 0.1296 | 0.0782 | -0.2144 |

182.7 kJ/mol higher:
| atom | x (nm) | y (nm) | z (nm) |
| --- | --- | --- | --- |
| C1 | -0.1563 | 0.0954 | 0.1791 |
| C2 | -0.0172 | 0.0844 | 0.1731 |
| C3 | 0.0518 | 0.0503 | 0.0419 |
| O4 | 0.1450 | -0.0526 | 0.0655 |
| C5 | 0.0791 | -0.1835 | 0.0844 |
| C6 | 0.0210 | -0.2388 | -0.0321 |
| C7 | -0.1051 | -0.2631 | -0.0664 |
| C8 | -0.2234 | -0.2412 | 0.0185 |
| O9 | -0.2924 | -0.3644 | 0.0450 |
| C10 | 0.1297 | 0.1567 | -0.0071 |
| C11 | 0.0513 | 0.2808 | -0.0664 |
| C12 | 0.1605 | 0.2917 | -0.1774 |
| C13 | 0.1809 | 0.1453 | -0.1550 |
| H14 | -0.1897 | 0.1162 | 0.2772 |
| H15 | -0.2143 | 0.0761 | 0.0948 |
| H16 | 0.0451 | 0.1100 | 0.2497 |
| H17 | -0.0260 | 0.0220 | -0.0284 |
| H18 | 0.1545 | -0.2495 | 0.1194 |
| H19 | -0.0001 | -0.1734 | 0.1597 |
| H20 | 0.0957 | -0.2552 | -0.1245 |
| H21 | -0.1308 | -0.3087 | -0.1560 |
| H22 | -0.2926 | -0.1749 | -0.0253 |
| H23 | -0.2016 | -0.2001 | 0.1246 |
| H24 | -0.2303 | -0.4379 | 0.0814 |
| H25 | 0.2002 | 0.1957 | 0.0601 |
| H26 | -0.0431 | 0.2551 | -0.1004 |
| H27 | 0.0449 | 0.3697 | -0.0008 |
| H28 | 0.1173 | 0.3076 | -0.2784 |
| H29 | 0.2402 | 0.3621 | -0.1531 |
| H30 | 0.2910 | 0.1136 | -0.1565 |
| H31 | 0.1270 | 0.0782 | -0.2148 |

O=C(O)CCC(=O)SCCl:

Relaxed:
| atom | x (nm) | y (nm) | z (nm) |
| --- | --- | --- | --- |
| O1 | 0.0378 | -0.2170 | 0.0813 |
| C2 | 0.1294 | -0.1472 | 0.1160 |
| O3 | 0.1966 | -0.1660 | 0.2310 |
| C4 | 0.1844 | -0.0311 | 0.0379 |
| C5 | 0.0985 | -0.0001 | -0.0830 |
| C6 | -0.0377 | 0.0514 | -0.0424 |
| O7 | -0.0634 | 0.0953 | 0.0665 |
| S8 | -0.1566 | 0.0441 | -0.1751 |
| C9 | -0.2924 | 0.1264 | -0.0935 |
| Cl10 | -0.2874 | 0.3038 | -0.1086 |
| H11 | 0.1558 | -0.2420 | 0.2744 |
| H12 | 0.1911 | 0.0547 | 0.1046 |
| H13 | 0.2861 | -0.0563 | 0.0077 |
| H14 | 0.1451 | 0.0776 | -0.1438 |
| H15 | 0.0858 | -0.0879 | -0.1462 |
| H16 | -0.2887 | 0.1024 | 0.0122 |
| H17 | -0.3845 | 0.0919 | -0.1392 |

998.6 kJ/mol higher:
| atom | x (nm) | y (nm) | z (nm) |
| --- | --- | --- | --- |
| O1 | 0.0285 | -0.2253 | 0.0760 |
| C2 | 0.1447 | -0.1508 | 0.1185 |
| O3 | 0.2017 | -0.1650 | 0.2154 |
| C4 | 0.1916 | -0.0064 | 0.0185 |
| C5 | 0.0935 | 0.0162 | -0.0884 |
| C6 | -0.0420 | 0.0418 | -0.0565 |
| O7 | -0.0538 | 0.1114 | 0.0674 |
| S8 | -0.1389 | 0.0489 | -0.1650 |
| C9 | -0.2834 | 0.1285 | -0.0888 |
| Cl10 | -0.2804 | 0.3212 | -0.1048 |
| H11 | 0.1653 | -0.2470 | 0.2886 |
| H12 | 0.1831 | 0.0458 | 0.1081 |
| H13 | 0.2749 | -0.0270 | 0.0064 |
| H14 | 0.1230 | 0.0869 | -0.1434 |
| H15 | 0.0777 | -0.0892 | -0.1248 |
| H16 | -0.3013 | 0.0752 | 0.0045 |
| H17 | -0.3915 | 0.0933 | -0.1489 |